## Calculated geometry and vibrations of CO/C=C\[C@H]1C[C@H]1c1ccccc1, C12H14O (gas phase, Å, at the energy minimum)

27
CO/C=C\[C@H]1C[C@H]1c1ccccc1
C 2.5248 1.2289 3.6731
O 1.5004 1.2824 2.6983
C 1.8236 0.6578 1.5304
C 1.0517 0.7375 0.4457
C -0.2019 1.5038 0.3755
C -0.6185 2.1203 -0.9385
C -1.3817 0.9471 -0.4073
C -1.2928 -0.3944 -1.0485
C -1.3866 -1.5418 -0.2567
C -1.3178 -2.8064 -0.8257
C -1.1496 -2.9454 -2.2009
C -1.0551 -1.8116 -2.9978
C -1.1273 -0.5450 -2.4235
H 2.1383 1.7151 4.5629
H 3.4178 1.7553 3.3315
H 2.7841 0.1952 3.9105
H 2.7393 0.0785 1.5415
H 1.3697 0.1829 -0.4266
H -0.4518 2.0541 1.2704
H -1.0877 3.0921 -0.9219
H 0.0410 1.9452 -1.7767
H -2.3467 1.1700 0.0298
H -1.5030 -1.4338 0.8139
H -1.3895 -3.6836 -0.1977
H -1.0927 -3.9291 -2.6452
H -0.9278 -1.9099 -4.0669
H -1.0601 0.3346 -3.0495

Harmonic vibrations (cm^-1): 20, 22, 29, 73, 126, 171, 186, 210, 289, 342, 362, 412, 460, 489, 533, 626, 629, 690, 711, 735, 749, 789, 834, 850, 860, 916, 923, 932, 984, 989, 1004, 1005, 1019, 1048, 1068, 1080, 1105, 1134, 1157, 1171, 1178, 1185, 1194, 1197, 1232, 1254, 1294, 1319, 1348, 1353, 1405, 1450, 1479, 1490, 1500, 1505, 1515, 1536, 1628, 1654, 1725, 3018, 3084, 3140, 3149, 3153, 3161, 3174, 3178, 3188, 3189, 3195, 3197, 3206, 3232
Zero-point energy: 600.7 kJ/mol
Entropy at 298.15 K (vibrations below 60 cm^-1 counted as 60): 466.0 J/(mol K)
Rotational constants (GHz): 1.546, 0.407, 0.355